Calculated positions (Å), relaxed molecules. Atoms in the order of the SMILES, hydrogens last

O=C(CO)C(=O)COC(F)(F)F:

{"atoms": ["O", "C", "C", "O", "C", "O", "C", "O", "C", "F", "F", "F", "H", "H", "H", "H", "H"],
 "positions": [[-1.779, -0.402, -1.167], [-0.885, -1.02, -0.631], [-0.643, -2.476, -0.904], [-1.567, -2.981, -1.821], [0.041, -0.319, 0.361], [0.941, -0.919, 0.888], [-0.288, 1.137, 0.621], [0.6, 1.697, 1.571], [1.634, 2.376, 1.049], [2.306, 1.666, 0.138], [2.451, 2.703, 2.026], [1.236, 3.498, 0.435], [-0.696, -3.013, 0.048], [0.383, -2.59, -1.269], [-2.146, -2.25, -2.068], [-0.294, 1.692, -0.317], [-1.291, 1.201, 1.039]]}

C=C[C@H]1CCC=C[C@H]1C#N:

{"atoms": ["C", "C", "C", "C", "C", "C", "C", "C", "C", "N", "H", "H", "H", "H", "H", "H", "H", "H", "H", "H", "H"],
 "positions": [[2.67, 1.517, 0.068], [1.478, 1.227, -0.449], [0.522, 0.247, 0.155], [-0.832, 0.88, 0.476], [-1.706, -0.087, 1.264], [-1.671, -1.473, 0.693], [-0.789, -1.878, -0.22], [0.303, -0.981, -0.753], [-0.019, -0.57, -2.129], [-0.288, -0.232, -3.201], [3.02, 1.04, 0.975], [3.326, 2.237, -0.399], [1.153, 1.718, -1.36], [0.956, -0.138, 1.083], [-1.324, 1.148, -0.463], [-0.681, 1.803, 1.036], [-2.738, 0.268, 1.288], [-1.377, -0.124, 2.308], [-2.41, -2.179, 1.051], [-0.833, -2.884, -0.618], [1.238, -1.543, -0.809]]}

Nc1ccc(C2CC2)cc1:

{"atoms": ["N", "C", "C", "C", "C", "C", "C", "C", "C", "C", "H", "H", "H", "H", "H", "H", "H", "H", "H", "H", "H"],
 "positions": [[-1.764, -2.88, -1.653], [-1.116, -1.751, -1.135], [-1.252, -0.506, -1.745], [-0.655, 0.62, -1.191], [0.091, 0.546, -0.017], [0.708, 1.771, 0.551], [0.758, 1.983, 2.043], [2.021, 1.705, 1.288], [0.218, -0.705, 0.589], [-0.374, -1.835, 0.043], [-1.922, -2.836, -2.647], [-1.324, -3.75, -1.402], [-1.832, -0.417, -2.655], [-0.773, 1.575, -1.684], [0.55, 2.66, -0.044], [0.597, 2.983, 2.418], [0.35, 1.193, 2.657], [2.473, 0.73, 1.395], [2.719, 2.518, 1.148], [0.788, -0.81, 1.504], [-0.263, -2.793, 0.537]]}

COCC(=O)/C=C\[C@H](O)C=O:

{"atoms": ["C", "O", "C", "C", "O", "C", "C", "C", "O", "C", "O", "H", "H", "H", "H", "H", "H", "H", "H", "H", "H"],
 "positions": [[1.835, 3.176, 1.442], [1.379, 1.891, 1.076], [0.538, 1.947, -0.046], [0.0, 0.578, -0.407], [-0.711, 0.479, -1.392], [0.342, -0.566, 0.457], [-0.336, -1.723, 0.439], [-1.501, -2.092, -0.436], [-2.246, -3.115, 0.165], [-0.989, -2.553, -1.791], [-1.247, -3.659, -2.202], [2.41, 3.633, 0.632], [2.471, 3.054, 2.313], [0.996, 3.83, 1.694], [-0.327, 2.596, 0.137], [1.065, 2.342, -0.922], [1.138, -0.421, 1.17], [-0.053, -2.51, 1.127], [-2.12, -1.21, -0.623], [-2.259, -3.843, -0.473], [-0.386, -1.834, -2.359]]}

C[S@](=O)[C@H]1C=C(CF)C1:

{"atoms": ["C", "S", "O", "C", "C", "C", "C", "F", "C", "H", "H", "H", "H", "H", "H", "H", "H", "H"],
 "positions": [[2.447, -0.644, -1.481], [0.892, 0.21, -1.77], [1.233, 1.504, -2.406], [0.543, 0.548, -0.034], [-0.783, 1.236, 0.17], [-1.33, 0.187, 0.804], [-2.666, -0.094, 1.373], [-2.537, -0.488, 2.7], [-0.084, -0.671, 0.714], [2.833, -0.945, -2.451], [3.134, 0.051, -1.003], [2.274, -1.522, -0.859], [1.422, 1.018, 0.408], [-1.138, 2.213, -0.121], [-3.157, -0.911, 0.844], [-3.299, 0.792, 1.341], [0.396, -0.91, 1.661], [-0.18, -1.578, 0.112]]}

COC(=O)CBc1ccc(C(F)(F)F)cc1:

{"atoms": ["C", "O", "C", "O", "C", "B", "C", "C", "C", "C", "C", "F", "F", "F", "C", "C", "H", "H", "H", "H", "H", "H", "H", "H", "H", "H"],
 "positions": [[3.162, -1.842, 3.862], [2.493, -0.946, 2.968], [2.716, -1.197, 1.665], [3.431, -2.086, 1.277], [1.929, -0.277, 0.791], [0.477, -0.813, 0.501], [-0.503, -0.059, -0.429], [-1.78, -0.591, -0.66], [-2.693, 0.048, -1.489], [-2.331, 1.242, -2.102], [-3.329, 1.968, -2.958], [-4.192, 1.131, -3.541], [-2.736, 2.671, -3.928], [-4.052, 2.835, -2.234], [-1.072, 1.798, -1.894], [-0.171, 1.147, -1.065], [4.237, -1.787, 3.718], [2.832, -2.863, 3.689], [2.892, -1.515, 4.86], [1.849, 0.709, 1.255], [2.463, -0.155, -0.154], [0.102, -1.829, 1.003], [-2.054, -1.522, -0.182], [-3.672, -0.375, -1.662], [-0.805, 2.724, -2.383], [0.807, 1.583, -0.911]]}